**Bond lengths and angles of CNCN, calculated (gas phase, atoms numbered as in the SMILES, hydrogens last)**

bond: length (Å)
C1-N2: 1.454
N2-C3: 1.458
C3-N4: 1.446

angle: value (degrees)
C1-N2-C3: 113.0
N2-C3-N4: 114.1